Reaction enthalpies from bond strengths (calculated, gas phase, 298.15 K, bond dissociation enthalpies in kJ/mol, machine-learned potential, ±2 kJ/mol)

C=CC(=O)OCc1ccc(C#N)cc1 + hydrogen chloride, Cl → C=CC(=O)Cl + N#Cc1ccc(CO)cc1: ΔH 59 kJ/mol
  broken: C-O in C=CC(=O)OCc1ccc(C#N)cc1 417, Cl-H in hydrogen chloride, Cl 431
  formed: C-Cl in C=CC(=O)Cl 350, O-H in N#Cc1ccc(CO)cc1 439

C=CC(=O)OCc1ccc(N)cc1 + water, O → Nc1ccc(COC(=O)O)cc1 + ethylene, C=C: ΔH 4 kJ/mol
  broken: C-C in C=CC(=O)OCc1ccc(N)cc1 435, O-H in water, O 496
  formed: C-O in Nc1ccc(COC(=O)O)cc1 465, C-H in ethylene, C=C 462

C=CC(=O)OCc1ccc([N+](=O)[O-])cc1 + water, O → acrylic acid, C=CC(=O)O + O=[N+]([O-])c1ccc(CO)cc1: ΔH 18 kJ/mol
  broken: C-O in C=CC(=O)OCc1ccc([N+](=O)[O-])cc1 417, O-H in water, O 496
  formed: C-O in acrylic acid, C=CC(=O)O 455, O-H in O=[N+]([O-])c1ccc(CO)cc1 440

C=CC=CC(=O)OCC(F)F + hydrogen fluoride, F → C=CF + C=CC(=O)OCC(F)F: ΔH 76 kJ/mol
  broken: C-C in C=CC=CC(=O)OCC(F)F 496, F-H in hydrogen fluoride, F 570
  formed: C-F in C=CF 519, C-H in C=CC(=O)OCC(F)F 471

C=CCCOC(=O)C=C + ammonia, N → C=CC(N)=O + C=CCCO: ΔH 11 kJ/mol
  broken: C-O in C=CCCOC(=O)C=C 417, N-H in ammonia, N 449
  formed: C-N in C=CC(N)=O 411, O-H in C=CCCO 444

C=CCCOC(=O)C=CCc1ccccc1 + hydrogen fluoride, F → C=CCF + COC(=O)C=CCc1ccccc1: ΔH 60 kJ/mol
  broken: C-C in C=CCCOC(=O)C=CCc1ccccc1 311, F-H in hydrogen fluoride, F 570
  formed: C-F in C=CCF 407, C-H in COC(=O)C=CCc1ccccc1 414